**Geometry, computed (gas phase, Å, at the energy minimum)**

20
C3H7BN6O3
H 0.62 1.50 -0.40
N 0.08 -0.28 -1.30
H 2.73 -0.67 1.72
H -0.72 0.92 1.26
O -3.47 0.44 -0.22
O -1.64 1.14 1.05
N 0.39 -1.22 -2.20
N 0.88 0.24 1.79
C 1.94 -0.14 1.19
N -1.70 -1.42 -1.68
N -0.68 -1.91 -2.42
N 2.15 0.14 -0.13
C -1.22 -0.41 -0.97
H 1.53 1.06 -1.86
B -2.13 0.44 0.01
H -3.69 -0.13 -0.97
H 0.09 0.18 3.49
C 1.10 0.69 -0.93
H 2.79 -0.48 -0.61
O 0.95 -0.08 3.16
SMILES: O/N=C/NCn1nnnc1B(O)O